**Effects of one substituent (calculated, isolated molecules, 298.15 K, ±2 kJ/mol)**

Bond dissociation enthalpy

substituent: molecule | product | bond dissociation enthalpy (kJ/mol)
carbamoyl: NC(=O)c1cncc(C(=O)O)c1 | NC(=O)c1[c]c(C(=O)O)cnc1 + [H] | 468
isopropyl: CC(C)c1cncc(C(=O)O)c1 | CC(C)c1[c]c(C(=O)O)cnc1 + [H] | 472
methyl: Cc1cncc(C(=O)O)c1 | Cc1[c]c(C(=O)O)cnc1 + [H] | 474
benzyl: O=C(O)c1cncc(Cc2ccccc2)c1 | O=C(O)c1[c]c(Cc2ccccc2)cnc1 + [H] | 475
hydroxymethyl: O=C(O)c1cncc(CO)c1 | O=C(O)c1[c]c(CO)cnc1 + [H] | 476
methoxy: COc1cncc(C(=O)O)c1 | COc1[c]c(C(=O)O)cnc1 + [H] | 477
ethynyl: C#Cc1cncc(C(=O)O)c1 | C#Cc1[c]c(C(=O)O)cnc1 + [H] | 480
trifluoromethyl: O=C(O)c1cncc(C(F)(F)F)c1 | O=C(O)c1[c]c(C(F)(F)F)cnc1 + [H] | 481

formyl: O=Cc1cccc(C(=O)CC(=O)O)c1 | O=Cc1cc[c]c(C(=O)CC(=O)O)c1 + [H] | 469
isopropyl: CC(C)c1cccc(C(=O)CC(=O)O)c1 | CC(C)c1cc[c]c(C(=O)CC(=O)O)c1 + [H] | 470
carbamoyl: NC(=O)c1cccc(C(=O)CC(=O)O)c1 | NC(=O)c1cc[c]c(C(=O)CC(=O)O)c1 + [H] | 470
phenyl: O=C(O)CC(=O)c1cccc(-c2ccccc2)c1 | O=C(O)CC(=O)c1[c]ccc(-c2ccccc2)c1 + [H] | 470
bromo: O=C(O)CC(=O)c1cccc(Br)c1 | O=C(O)CC(=O)c1[c]ccc(Br)c1 + [H] | 472
mercapto: O=C(O)CC(=O)c1cccc(S)c1 | O=C(O)CC(=O)c1[c]ccc(S)c1 + [H] | 472
chloro: O=C(O)CC(=O)c1cccc(Cl)c1 | O=C(O)CC(=O)c1[c]ccc(Cl)c1 + [H] | 472
methylsulfonyl: CS(=O)(=O)c1cccc(C(=O)CC(=O)O)c1 | CS(=O)(=O)c1cc[c]c(C(=O)CC(=O)O)c1 + [H] | 476

Deprotonation enthalpy

substituent: molecule | product | deprotonation enthalpy (kJ/mol)
formyl: CS(=O)(=O)COC(=O)C(N)C=O | CS(=O)(=O)COC(=O)[C-](N)C=O | 1355
carbamoyl: CS(=O)(=O)COC(=O)C(N)C(N)=O | CS(=O)(=O)COC(=O)[C-](N)C(N)=O | 1402
trifluoromethyl: CS(=O)(=O)COC(=O)C(N)C(F)(F)F | CS(=O)(=O)COC(=O)[C-](N)C(F)(F)F | 1414
H: CS(=O)(=O)COC(=O)CN | CS(=O)(=O)COC(=O)[CH-]N | 1473
aminomethyl: CS(=O)(=O)COC(=O)C(N)CN | CS(=O)(=O)COC(=O)[C-](N)CN | 1475
acetoxy: CC(=O)OC(N)C(=O)OCS(C)(=O)=O | CC(=O)O[C-](N)C(=O)OCS(C)(=O)=O | 1475
tert-butyl: CC(C)(C)C(N)C(=O)OCS(C)(=O)=O | CC(C)(C)[C-](N)C(=O)OCS(C)(=O)=O | 1477
hydroxy: CS(=O)(=O)COC(=O)C(N)O | CS(=O)(=O)COC(=O)[C-](N)O | 1490